Conformers, computed (isolated molecules, atoms numbered as in the SMILES, hydrogens last, ±0.1 kcal/mol)

**CC(C)[C@H]1NCC[C@@]1(F)C(F)(F)OCC1CC1**

conformer: shape, relative energy (kcal/mol)
- 1: C1-C2-C4-N5 168°; C7-C8-C10-F11 -57°; C8-C10-O13-C14 -176°; C10-O13-C14-C15 -171°; O13-C14-C15-C16 -79°, 0.00
- 2: C1-C2-C4-N5 48°; C7-C8-C10-F11 -58°; C8-C10-O13-C14 -172°; C10-O13-C14-C15 97°; O13-C14-C15-C16 144°, 0.61
- 3: C1-C2-C4-N5 -51°; C7-C8-C10-F11 175°; C8-C10-O13-C14 -175°; C10-O13-C14-C15 -175°; O13-C14-C15-C16 -149°, 1.16
- 4: C1-C2-C4-N5 34°; C7-C8-C10-F11 -64°; C8-C10-O13-C14 177°; C10-O13-C14-C15 173°; O13-C14-C15-C16 -150°, 1.55
- 5: C1-C2-C4-N5 166°; C7-C8-C10-F11 63°; C8-C10-O13-C14 174°; C10-O13-C14-C15 173°; O13-C14-C15-C16 34°, 1.75

**BrBCc1cccs1**

- 1: Br1-B2-C3-C4 100°; B2-C3-C4-C5 -78°, 0.00
- 2: Br1-B2-C3-C4 -93°; B2-C3-C4-C5 -75°, 0.19
- 3: Br1-B2-C3-C4 95°; B2-C3-C4-C5 81°, 0.20
- 4: Br1-B2-C3-C4 5°; B2-C3-C4-C5 -93°, 0.31
- 5: Br1-B2-C3-C4 177°; B2-C3-C4-C5 -90°, 0.80

14
BrBCc1cccs1 conformer 1, 0.00 kcal/mol
Br 1.5284 -0.2639 3.0905
B 1.5793 0.7060 1.4479
C 1.7207 -0.0432 0.0868
C 0.2919 -0.0544 -0.3970
C -0.7284 -0.8700 0.0186
C -1.9706 -0.5629 -0.5998
C -1.8774 0.4917 -1.4619
S -0.2819 1.1080 -1.5273
H 1.4252 1.8785 1.5195
H 2.3494 0.5022 -0.6165
H 2.0905 -1.0620 0.1795
H -0.5856 -1.6621 0.7385
H -2.8877 -1.0994 -0.4147
H -2.6538 0.9315 -2.0640

14
BrBCc1cccs1 conformer 2, 0.19 kcal/mol
Br -0.2877 2.8229 1.9437
B -0.8979 1.0262 1.7597
C 0.1219 -0.1550 1.7269
C 0.3335 -0.2745 0.2379
C -0.5231 -0.8071 -0.6918
C -0.0455 -0.6799 -2.0238
C 1.1586 -0.0391 -2.0850
S 1.7120 0.4099 -0.5286
H -2.0604 0.8737 1.5885
H 1.0606 0.0531 2.2355
H -0.2979 -1.0848 2.1082
H -1.4562 -1.2795 -0.4230
H -0.5690 -1.0481 -2.8921
H 1.7510 0.1823 -2.9560

14
BrBCc1cccs1 conformer 3, 0.20 kcal/mol
Br 1.3610 -3.2218 0.3761
B 1.6644 -1.4838 -0.3449
C 0.6466 -0.8527 -1.3468
C -0.2100 -0.0277 -0.4192
C 0.0561 1.2195 0.0840
C -0.9324 1.6722 0.9986
C -1.9263 0.7550 1.1857
S -1.6629 -0.6567 0.2543
H 2.6073 -0.8957 0.0657
H 1.1330 -0.1884 -2.0603
H 0.0471 -1.5822 -1.8868
H 0.9255 1.7919 -0.2039
H -0.9093 2.6329 1.4886
H -2.8001 0.8375 1.8090

14
BrBCc1cccs1 conformer 4, 0.31 kcal/mol
Br -0.3878 2.4139 1.7525
B -1.6888 1.8047 0.5147
C -1.4673 0.5435 -0.3801
C -0.2335 -0.2720 -0.1728
C 0.9673 -0.1712 -0.8176
C 1.9486 -1.0714 -0.3154
C 1.4743 -1.8417 0.7054
S -0.1617 -1.4726 1.0564
H -2.6817 2.4483 0.4334
H -1.4865 0.9146 -1.4130
H -2.3699 -0.0729 -0.3058
H 1.1419 0.5273 -1.6228
H 2.9549 -1.1454 -0.6968
H 1.9900 -2.6052 1.2618

**C=C/C=C/[C@H](O)C=C**

- 1: C1-C2-C3-C4 179°; C3-C4-C5-O6 -121°; C4-C5-O6-H15 52°; C4-C5-C7-C8 117°, 0.00
- 2: C1-C2-C3-C4 179°; C3-C4-C5-O6 4°; C4-C5-O6-H15 -175°; C4-C5-C7-C8 -119°, 0.05
- 3: C1-C2-C3-C4 179°; C3-C4-C5-O6 -120°; C4-C5-O6-H15 49°; C4-C5-C7-C8 -115°, 0.52
- 4: C1-C2-C3-C4 180°; C3-C4-C5-O6 -121°; C4-C5-O6-H15 56°; C4-C5-C7-C8 -20°, 0.53
- 5: C1-C2-C3-C4 -179°; C3-C4-C5-O6 10°; C4-C5-O6-H15 60°; C4-C5-C7-C8 124°, 1.14

18
C=C/C=C/[C@H](O)C=C conformer 1, 0.00 kcal/mol
C 0.5607 -3.6052 0.8214
C 0.5716 -2.2872 1.0518
C 0.2939 -1.2932 0.0291
C 0.2899 0.0274 0.2525
C -0.0003 1.0499 -0.8055
O 1.0995 1.9367 -0.9631
C -1.2150 1.8538 -0.4491
C -1.2127 3.1651 -0.2252
H 0.7711 -4.3164 1.6056
H 0.3371 -3.9969 -0.1620
H 0.7956 -1.9163 2.0455
H 0.0720 -1.6632 -0.9677
H 0.5088 0.4198 1.2406
H -0.1978 0.5252 -1.7485
H 1.8841 1.3993 -1.0880
H -2.1309 1.2807 -0.3682
H -0.3027 3.7400 -0.3063
H -2.1246 3.6808 0.0370

18
C=C/C=C/[C@H](O)C=C conformer 2, 0.05 kcal/mol
C -1.0650 -3.3811 1.2434
C -0.8808 -2.4445 0.3056
C -0.1020 -1.2363 0.5160
C 0.0818 -0.3161 -0.4375
C 0.8595 0.9509 -0.2633
O 1.4400 0.9537 1.0337
C -0.0280 2.1486 -0.4501
C 0.1657 3.0647 -1.3972
H -0.6277 -3.2782 2.2274
H -1.6528 -4.2653 1.0475
H -1.3299 -2.5729 -0.6733
H 0.3472 -1.0858 1.4895
H -0.3607 -0.4541 -1.4180
H 1.6459 0.9849 -1.0280
H 1.8618 1.8063 1.1561
H -0.8525 2.2313 0.2490
H -0.4921 3.9145 -1.5066
H 0.9897 2.9794 -2.0940

18
C=C/C=C/[C@H](O)C=C conformer 3, 0.52 kcal/mol
C -3.5659 0.5442 -0.2332
C -2.4571 -0.1436 -0.5292
C -1.1155 0.3537 -0.2781
C -0.0000 -0.3354 -0.5517
C 1.3800 0.1835 -0.2896
O 2.1204 0.2627 -1.5097
C 2.1430 -0.7301 0.6170
C 2.5424 -0.3867 1.8386
H -4.5484 0.1418 -0.4284
H -3.5082 1.5268 0.2160
H -2.5378 -1.1278 -0.9765
H -1.0334 1.3399 0.1691
H -0.0641 -1.3224 -0.9994
H 1.3086 1.1715 0.1772
H 1.5703 0.7188 -2.1509
H 2.3483 -1.7183 0.2217
H 3.0701 -1.0808 2.4753
H 2.3473 0.6023 2.2319

18
C=C/C=C/[C@H](O)C=C conformer 4, 0.53 kcal/mol
C -2.4552 -1.3964 2.0927
C -1.9655 -0.9505 0.9301
C -0.7716 -0.1291 0.8253
C -0.2726 0.3174 -0.3345
C 0.9482 1.1733 -0.4344
O 0.6430 2.4205 -1.0646
C 2.0479 0.5627 -1.2536
C 2.1623 -0.7343 -1.5268
H -3.3462 -2.0047 2.1327
H -1.9699 -1.1588 3.0300
H -2.4680 -1.2017 0.0030
H -0.2650 0.1226 1.7524
H -0.7632 0.0762 -1.2719
H 1.3294 1.3617 0.5768
H -0.0647 2.8312 -0.5628
H 2.7837 1.2711 -1.6141
H 2.9930 -1.1088 -2.1063
H 1.4344 -1.4524 -1.1741

**C=C/C=C\[C@H](O)C=C**

- 1: C1-C2-C3-C4 180°; C3-C4-C5-O6 -122°; C4-C5-O6-H15 52°; C4-C5-C7-C8 116°, 0.00
- 2: C1-C2-C3-C4 -178°; C3-C4-C5-O6 -139°; C4-C5-O6-H15 -172°; C4-C5-C7-C8 -124°, 0.31
- 3: C1-C2-C3-C4 -179°; C3-C4-C5-O6 -121°; C4-C5-O6-H15 49°; C4-C5-C7-C8 -115°, 0.47
- 4: C1-C2-C3-C4 -180°; C3-C4-C5-O6 -122°; C4-C5-O6-H15 -58°; C4-C5-C7-C8 124°, 0.93

18
C=C/C=C\[C@H](O)C=C conformer 1, 0.00 kcal/mol
C 0.6990 -0.0068 3.4323
C 0.3539 -0.1706 2.1492
C 1.0861 0.4469 1.0543
C 0.8139 0.3388 -0.2559
C -0.2978 -0.4547 -0.8801
O 0.2336 -1.3995 -1.8011
C -1.2371 0.4551 -1.6143
C -1.4453 0.4226 -2.9277
H 1.5459 0.6072 3.7088
H 0.1446 -0.4798 4.2286
H -0.5025 -0.7889 1.9134
H 1.9358 1.0542 1.3471
H 1.4446 0.8544 -0.9711
H -0.8679 -0.9771 -0.1064
H 0.9137 -1.8955 -1.3414
H -1.7502 1.1774 -0.9905
H -0.9373 -0.2965 -3.5521
H -2.1331 1.1130 -3.3932

18
C=C/C=C\[C@H](O)C=C conformer 2, 0.31 kcal/mol
C 2.4101 -1.3142 -1.7717
C 1.5072 -0.8815 -0.8829
C 0.1530 -1.4069 -0.8209
C -0.8191 -1.0082 0.0115
C -0.7219 0.0788 1.0361
O -1.3961 -0.4108 2.1968
C -1.3742 1.3387 0.5473
C -0.7459 2.5113 0.4825
H 3.4115 -0.9121 -1.8000
H 2.1589 -2.0820 -2.4914
H 1.7911 -0.1067 -0.1823
H -0.0764 -2.1940 -1.5303
H -1.7935 -1.4782 -0.0469
H 0.3227 0.2936 1.2747
H -1.4613 0.3166 2.8200
H -2.4139 1.2488 0.2530
H 0.2920 2.6050 0.7752
H -1.2443 3.4019 0.1292

18
C=C/C=C\[C@H](O)C=C conformer 3, 0.47 kcal/mol
C 1.1835 2.9635 0.8362
C 0.5352 1.8301 0.5412
C 0.8732 0.5522 1.1477
C 0.2907 -0.6320 0.9008
C -0.8511 -0.8901 -0.0362
O -1.9488 -1.4576 0.6836
C -0.4634 -1.8840 -1.0854
C -0.3908 -1.5920 -2.3813
H 1.9996 2.9711 1.5466
H 0.9146 3.9015 0.3745
H -0.2724 1.8621 -0.1780
H 1.6856 0.5784 1.8658
H 0.6466 -1.5101 1.4283
H -1.1648 0.0326 -0.5281
H -2.0926 -0.9169 1.4640
H -0.2255 -2.8779 -0.7247
H -0.0837 -2.3280 -3.1094
H -0.6360 -0.6031 -2.7457

18
C=C/C=C\[C@H](O)C=C conformer 4, 0.93 kcal/mol
C -1.0276 2.4222 -2.3650
C -0.7993 1.5683 -1.3597
C 0.5427 1.2095 -0.9289
C 0.8659 0.3645 0.0605
C -0.0812 -0.4012 0.9413
O 0.1415 -0.0950 2.3085
C 0.0289 -1.8748 0.6490
C 0.3003 -2.8061 1.5601
H -2.0304 2.6821 -2.6686
H -0.2077 2.8791 -2.9033
H -1.6425 1.1291 -0.8427
H 1.3499 1.6824 -1.4773
H 1.9170 0.1839 0.2638
H -1.1059 -0.0843 0.7507
H 1.0546 -0.3124 2.5142
H -0.1144 -2.1507 -0.3896
H 0.3824 -3.8468 1.2845
H 0.4258 -2.5497 2.6026

**C=C[C@H](F)[P@](C)c1ncsn1**

- 1: C1-C2-C3-F4 7°; C2-C3-P5-C6 46°; C3-P5-C7-N8 -54°, 0.00
- 2: C1-C2-C3-F4 -137°; C2-C3-P5-C6 40°; C3-P5-C7-N8 -59°, 0.22
- 3: C1-C2-C3-F4 -123°; C2-C3-P5-C6 177°; C3-P5-C7-N8 -62°, 0.55
- 4: C1-C2-C3-F4 1°; C2-C3-P5-C6 173°; C3-P5-C7-N8 -77°, 0.64
- 5: C1-C2-C3-F4 -122°; C2-C3-P5-C6 176°; C3-P5-C7-N8 118°, 1.24

19
C=C[C@H](F)[P@](C)c1ncsn1 conformer 1, 0.00 kcal/mol
C -0.3455 0.7010 2.6251
C -0.1788 0.8997 1.3192
C -1.2732 0.8427 0.3142
F -2.5068 0.7221 0.9458
P -1.1842 -0.5876 -0.8967
C -0.8138 -1.9906 0.2132
C 0.4925 -0.2243 -1.5201
N 0.7613 1.0331 -2.0092
C 1.9873 1.0425 -2.4626
S 2.7580 -0.4655 -2.2894
N 1.4322 -1.1459 -1.5826
H -1.3217 0.4974 3.0392
H 0.4944 0.7535 3.3015
H 0.8034 1.1114 0.9134
H -1.2886 1.7530 -0.2875
H -1.7083 -2.1997 0.7987
H 0.0234 -1.7931 0.8781
H -0.5897 -2.8598 -0.4018
H 2.4579 1.9101 -2.8983

19
C=C[C@H](F)[P@](C)c1ncsn1 conformer 2, 0.22 kcal/mol
C 2.1666 0.5544 0.3678
C 1.6849 -0.5018 -0.2864
C 0.7411 -1.4738 0.3227
F 1.1292 -2.7693 -0.0314
P -1.0479 -1.3154 -0.2075
C -0.8831 -0.9502 -1.9928
C -1.2860 0.3754 0.4344
N -1.0826 0.6086 1.7747
C -1.3675 1.8603 2.0194
S -1.8793 2.6969 0.6277
N -1.7063 1.3645 -0.3279
H 1.9150 0.7308 1.4053
H 2.8151 1.2671 -0.1198
H 1.9433 -0.6769 -1.3234
H 0.7514 -1.4003 1.4103
H -0.4546 -1.8266 -2.4779
H -1.8777 -0.7837 -2.4006
H -0.2723 -0.0728 -2.1904
H -1.2895 2.3127 2.9960

19
C=C[C@H](F)[P@](C)c1ncsn1 conformer 3, 0.55 kcal/mol
C -0.7378 -3.1233 -0.6572
C -0.2045 -2.0226 -0.1313
C 0.1795 -0.8466 -0.9624
F 1.5357 -0.5622 -0.7696
P -0.8685 0.6592 -0.6497
C -0.0248 1.8346 -1.7694
C -0.1314 1.1870 0.9371
N -0.1921 0.3554 2.0296
C 0.3336 0.9804 3.0500
S 0.8596 2.5496 2.6527
N 0.3895 2.3887 1.0811
H -1.0404 -3.9517 -0.0337
H -0.8945 -3.2195 -1.7236
H -0.0546 -1.9219 0.9353
H 0.0498 -1.0811 -2.0227
H -0.2608 1.5553 -2.7960
H 1.0519 1.8347 -1.6203
H -0.4120 2.8340 -1.5850
H 0.4218 0.5499 4.0353

19
C=C[C@H](F)[P@](C)c1ncsn1 conformer 4, 0.64 kcal/mol
C 0.2168 -0.8731 -2.6345
C 0.7283 -1.3151 -1.4893
C -0.0620 -1.4894 -0.2376
F -1.3900 -1.1418 -0.4475
P 0.6725 -0.5799 1.2166
C -0.6668 -0.8695 2.4264
C 0.2707 1.1258 0.7039
N 1.0292 1.7174 -0.2770
C 0.5951 2.9370 -0.4496
S -0.6940 3.3243 0.5957
N -0.6836 1.8269 1.2830
H 0.8409 -0.7627 -3.5082
H -0.8272 -0.6101 -2.7157
H 1.7778 -1.5696 -1.4087
H -0.0550 -2.5426 0.0647
H -0.6502 -1.9230 2.7048
H -1.6409 -0.6047 2.0249
H -0.4727 -0.2756 3.3168
H 1.0110 3.6255 -1.1687

**C=C[C@@H]1CC[C@H](F)CC1**

- 1: C1-C2-C3-C4 -119°; C2 on C3 equatorial; F7 on C6 axial, 0.00
- 2: C1-C2-C3-C4 5°; C2 on C3 equatorial; F7 on C6 axial, 0.45
- 3: C1-C2-C3-C4 -118°; C2 on C3 axial; F7 on C6 equatorial, 1.61
- 4: C1-C2-C3-C4 -9°; C2 on C3 axial; F7 on C6 equatorial, 1.65
- 5: C1-C2-C3-C4 -116°, 6.04